**Proton affinities (computed, isolated molecules, 298.15 K, machine-learned potential, ±0.6 kcal/mol)**

CS(=O)CCO[N+](=O)[O-]:

ion formed: atom, proton affinity (kcal/mol)
CS(=[OH+])CCO[N+](=O)[O-]: O, 209.7

CC(=O)Nc1cccc(CCCN)c1:

CC(=O)Nc1cccc(CCC[NH3+])c1: N, 239.2
CC(=[OH+])Nc1cccc(CCCN)c1: O, 215.9

OCC1CCCC1c1ccccc1:

[OH2+]CC1CCCC1c1ccccc1: O, 201.6

CNc1ccc(NC)c(C(N=Cc2ncncc2C=O)=NO)c1:

CNc1ccc([NH2+]C)c(C(N=Cc2ncncc2C=O)=NO)c1: N, 235.7
CNc1ccc(NC)c(C(N=Cc2ncncc2C=O)=[NH+]O)c1: N, 231.5
CNc1ccc([NH2+]C)cc1C(N=Cc1ncncc1C=O)=NO: N, 230.9
CNc1ccc(NC)c(C(=NO)[NH+]=Cc2ncncc2C=O)c1: N, 229.6
CNc1ccc(NC)c(C(N=Cc2[nH+]cncc2C=O)=NO)c1: N, 219.0
CNc1ccc(NC)c(C(N=Cc2nc[nH+]cc2C=O)=NO)c1: N, 216.3

CC(=O)c1cccc(C(=O)OCS(C)(=O)=O)c1:

CC(=[OH+])c1cccc(C(=O)OCS(C)(=O)=O)c1: O, 203.2
CC(=O)c1cccc(C(=[OH+])OCS(C)(=O)=O)c1: O, 202.1
CC(=O)c1cccc(C(=O)OCS(C)(=O)=[OH+])c1: O, 199.8

CC(=O)C=CP:

CC(=O)C=C[PH3+]: P, 211.3
CC(=[OH+])C=CP: O, 204.1